## Conformers (calculated, gas phase, atoms numbered as in the SMILES, hydrogens last, from a machine-learned potential, ±0.1 kcal/mol)

### COc1ccc([C@H]2N[C@@H]2C(C)(C)C)cc1

{"conformer": "1", "shape": "C1-O2-C3-C4 0°; C5-C6-C7-N8 141°; N8-C9-C10-C11 76°", "energy_above_the_lowest_kcal_per_mol": 0.00}
{"conformer": "2", "shape": "C1-O2-C3-C4 0°; C5-C6-C7-N8 163°; N8-C9-C10-C11 74°", "energy_above_the_lowest_kcal_per_mol": 0.70}
{"conformer": "3", "shape": "C1-O2-C3-C4 0°; C5-C6-C7-N8 -114°; N8-C9-C10-C11 -166°", "energy_above_the_lowest_kcal_per_mol": 0.94}
{"conformer": "4", "shape": "C1-O2-C3-C4 178°; C5-C6-C7-N8 -78°; N8-C9-C10-C11 -167°", "energy_above_the_lowest_kcal_per_mol": 0.99}

### COc1ccc([C@H]2N[C@@H]2C(C)C)cc1

{"conformer": "1", "shape": "C1-O2-C3-C4 -1°; C5-C6-C7-N8 -121°; N8-C9-C10-C11 -158°", "energy_above_the_lowest_kcal_per_mol": 0.00}
{"conformer": "2", "shape": "C1-O2-C3-C4 180°; C5-C6-C7-N8 -123°; N8-C9-C10-C11 -157°", "energy_above_the_lowest_kcal_per_mol": 0.03}
{"conformer": "3", "shape": "C1-O2-C3-C4 0°; C5-C6-C7-N8 -114°; N8-C9-C10-C11 -166°", "energy_above_the_lowest_kcal_per_mol": 0.90}
{"conformer": "4", "shape": "C1-O2-C3-C4 -1°; C5-C6-C7-N8 65°; N8-C9-C10-C11 -41°", "energy_above_the_lowest_kcal_per_mol": 0.97}
{"conformer": "5", "shape": "C1-O2-C3-C4 179°; C5-C6-C7-N8 -117°; N8-C9-C10-C11 -48°", "energy_above_the_lowest_kcal_per_mol": 1.08}

### COc1ccc([C@H]2N[C@@H]2C)cc1

{"conformer": "1", "shape": "C1-O2-C3-C4 179°; C5-C6-C7-N8 168°", "energy_above_the_lowest_kcal_per_mol": 0.00}
{"conformer": "2", "shape": "C1-O2-C3-C4 -1°; C5-C6-C7-N8 163°", "energy_above_the_lowest_kcal_per_mol": 0.04}
{"conformer": "3", "shape": "C1-O2-C3-C4 0°; C5-C6-C7-N8 -124°", "energy_above_the_lowest_kcal_per_mol": 1.38}
{"conformer": "4", "shape": "C1-O2-C3-C4 -180°; C5-C6-C7-N8 -123°", "energy_above_the_lowest_kcal_per_mol": 1.39}

### COc1ccc([C@H]2N[C@H]2CN)cc1

{"conformer": "1", "shape": "C1-O2-C3-C4 1°; C5-C6-C7-N8 6°; N8-C9-C10-N11 153°; C9-C10-N11-H24 174°", "energy_above_the_lowest_kcal_per_mol": 0.00}
{"conformer": "2", "shape": "C1-O2-C3-C4 -178°; C5-C6-C7-N8 -173°; N8-C9-C10-N11 -76°; C9-C10-N11-H24 64°", "energy_above_the_lowest_kcal_per_mol": 0.33}
{"conformer": "3", "shape": "C1-O2-C3-C4 179°; C5-C6-C7-N8 -175°; N8-C9-C10-N11 -73°; C9-C10-N11-H24 -61°", "energy_above_the_lowest_kcal_per_mol": 0.63}
{"conformer": "4", "shape": "C1-O2-C3-C4 179°; C5-C6-C7-N8 -150°; N8-C9-C10-N11 27°; C9-C10-N11-H24 71°", "energy_above_the_lowest_kcal_per_mol": 1.62}
{"conformer": "5", "shape": "C1-O2-C3-C4 179°; C5-C6-C7-N8 -164°; N8-C9-C10-N11 161°; C9-C10-N11-H24 74°", "energy_above_the_lowest_kcal_per_mol": 1.93}

### COc1ccc([C@H]2N[C@@H]2CN)cc1

{"conformer": "1", "shape": "C1-O2-C3-C4 1°; C5-C6-C7-N8 -40°; N8-C9-C10-N11 77°; C9-C10-N11-H24 179°", "energy_above_the_lowest_kcal_per_mol": 0.00}
{"conformer": "2", "shape": "C1-O2-C3-C4 -1°; C5-C6-C7-N8 -125°; N8-C9-C10-N11 -40°; C9-C10-N11-H24 56°", "energy_above_the_lowest_kcal_per_mol": 1.09}
{"conformer": "3", "shape": "C1-O2-C3-C4 1°; C5-C6-C7-N8 50°; N8-C9-C10-N11 73°; C9-C10-N11-H24 -54°", "energy_above_the_lowest_kcal_per_mol": 1.21}
{"conformer": "4", "shape": "C1-O2-C3-C4 179°; C5-C6-C7-N8 52°; N8-C9-C10-N11 72°; C9-C10-N11-H24 -55°", "energy_above_the_lowest_kcal_per_mol": 1.24}
{"conformer": "5", "shape": "C1-O2-C3-C4 179°; C5-C6-C7-N8 -117°; N8-C9-C10-N11 -158°; C9-C10-N11-H24 68°", "energy_above_the_lowest_kcal_per_mol": 1.54}

### COc1ccc([C@H]2N[C@@H]2CO)cc1

{"conformer": "1", "shape": "C1-O2-C3-C4 -1°; C5-C6-C7-N8 -121°; N8-C9-C10-O11 -33°; C9-C10-O11-H24 41°; hydrogen bond O11-H···N8 2.17 Å", "energy_above_the_lowest_kcal_per_mol": 0.00}
{"conformer": "2", "shape": "C1-O2-C3-C4 0°; C5-C6-C7-N8 60°; N8-C9-C10-O11 -33°; C9-C10-O11-H24 41°; hydrogen bond O11-H···N8 2.16 Å", "energy_above_the_lowest_kcal_per_mol": 0.03}
{"conformer": "3", "shape": "C1-O2-C3-C4 1°; C5-C6-C7-N8 -97°; N8-C9-C10-O11 70°; C9-C10-O11-H24 -55°", "energy_above_the_lowest_kcal_per_mol": 0.65}
{"conformer": "4", "shape": "C1-O2-C3-C4 -180°; C5-C6-C7-N8 -125°; N8-C9-C10-O11 69°; C9-C10-O11-H24 -55°", "energy_above_the_lowest_kcal_per_mol": 0.87}
{"conformer": "5", "shape": "C1-O2-C3-C4 -180°; C5-C6-C7-N8 76°; N8-C9-C10-O11 -158°; C9-C10-O11-H24 61°", "energy_above_the_lowest_kcal_per_mol": 2.04}